# Computed reaction enthalpies from bond strengths (isolated molecules, 298.15 K, bond dissociation enthalpies in kcal/mol, ±0.5 kcal/mol)

CC(C)(C)c1ccon1 + ammonia (N) -> Nc1ccon1 + isobutane (CC(C)C)
Broken: C-C in CC(C)(C)c1ccon1 105.6, N-H in ammonia (N) 107.2
Formed: C-N in Nc1ccon1 110.0, C-H in isobutane (CC(C)C) 96.8
ΔH = 212.8 - 206.8 = 6.0 kcal/mol

C#CCCCC(F)(F)F + bromine (BrBr) -> hydrogen bromide (Br) + C#CC(Br)CCC(F)(F)F
Broken: H-C in C#CCCCC(F)(F)F 89.2, Br-Br in bromine (BrBr) 46.0
Formed: H-Br in hydrogen bromide (Br) 87.2, C-Br in C#CC(Br)CCC(F)(F)F 57.1
ΔH = 135.2 - 144.3 = -9.1 kcal/mol

CC(C)CCC(C)CO + hydrogen bromide (Br) -> bromomethane (CBr) + CCCCC(C)CO
Broken: C-C in CC(C)CCC(C)CO 87.9, Br-H in hydrogen bromide (Br) 87.2
Formed: C-Br in bromomethane (CBr) 70.2, C-H in CCCCC(C)CO 98.7
ΔH = 175.1 - 168.9 = 6.2 kcal/mol